## Calculated conformers (isolated molecules, atoms numbered as in the SMILES, hydrogens last, from a machine-learned potential, ±0.4 kJ/mol)

### C[Si](C)(COCCS(N)(=O)=O)c1ccc(CO)cc1S(C)(=O)=O

conformer: shape | ΔE (kJ/mol)
1: C1-Si2-C4-O5 130°; Si2-C4-O5-C6 -173°; C4-O5-C6-C7 -172°; O5-C6-C7-S8 66°; C6-C7-S8-N9 -77°; hydrogen bond N9-H···O23 1.93 Å | 0.0
2: C1-Si2-C4-O5 -54°; Si2-C4-O5-C6 175°; C4-O5-C6-C7 169°; O5-C6-C7-S8 -87°; C6-C7-S8-N9 -67° | 15.0
3: C1-Si2-C4-O5 -56°; Si2-C4-O5-C6 173°; C4-O5-C6-C7 -174°; O5-C6-C7-S8 63°; C6-C7-S8-N9 163° | 19.6
4: C1-Si2-C4-O5 64°; Si2-C4-O5-C6 -180°; C4-O5-C6-C7 178°; O5-C6-C7-S8 180°; C6-C7-S8-N9 179° | 20.4
5: C1-Si2-C4-O5 -49°; Si2-C4-O5-C6 176°; C4-O5-C6-C7 -81°; O5-C6-C7-S8 179°; C6-C7-S8-N9 178° | 20.8

### N#CC[C@@H]1NC(=O)[C@H]1B(O)O

1: C2-C3-C4-N5 -66°; C6-C8-B9-O10 -31°; C8-B9-O10-H17 5°; C8-B9-O11-H18 180°; hydrogen bond O10-H···O7 2.20 Å | 0.0
2: C2-C3-C4-N5 170°; C6-C8-B9-O10 144°; C8-B9-O10-H17 179°; C8-B9-O11-H18 6°; hydrogen bond O11-H···O7 2.24 Å | 5.9
3: C2-C3-C4-N5 166°; C6-C8-B9-O10 158°; C8-B9-O10-H17 3°; C8-B9-O11-H18 1°; hydrogen bond O11-H···O7 2.26 Å | 9.0
4: C2-C3-C4-N5 -67°; C6-C8-B9-O10 -31°; C8-B9-O10-H17 5°; C8-B9-O11-H18 0°; hydrogen bond O10-H···O7 2.17 Å | 17.1

18
N#CC[C@@H]1NC(=O)[C@H]1B(O)O conformer 1, 0.0 kJ/mol
N 1.0475 -3.3870 -2.1889
C 1.2393 -2.3714 -1.6711
C 1.4079 -1.0808 -1.0041
C 0.1308 -0.6759 -0.2857
N -1.0001 -0.3937 -1.1799
C -1.1895 0.8784 -0.7127
O -2.0556 1.7027 -0.8745
C 0.0422 0.7989 0.1851
B -0.2724 1.1638 1.6910
O -1.2514 2.0516 1.9897
O 0.4576 0.5816 2.6772
H 2.2290 -1.1508 -0.2909
H 1.6629 -0.3303 -1.7522
H -0.1143 -1.3980 0.4926
H -1.6442 -1.0182 -1.6394
H 0.8627 1.4144 -0.1895
H -1.7358 2.3372 1.2047
H 0.1837 0.8775 3.5486

18
N#CC[C@@H]1NC(=O)[C@H]1B(O)O conformer 2, 5.9 kJ/mol
N 2.8756 -0.0125 -2.1531
C 1.9338 0.5898 -1.8595
C 0.7389 1.3378 -1.4710
C -0.2739 0.4454 -0.7682
N -1.3826 1.2018 -0.1672
C -1.1533 0.7322 1.1014
O -1.7675 0.8175 2.1356
C 0.0908 -0.0320 0.6611
B 0.0153 -1.5660 1.0456
O 0.5437 -2.4828 0.1990
O -0.5780 -1.9510 2.2031
H 1.0300 2.1482 -0.8024
H 0.3011 1.7840 -2.3640
H -0.6018 -0.3613 -1.4229
H -2.2431 1.5352 -0.5717
H 1.0154 0.4070 1.0418
H 0.4527 -3.3796 0.5298
H -0.9971 -1.2136 2.6626

18
N#CC[C@@H]1NC(=O)[C@H]1B(O)O conformer 3, 9.0 kJ/mol
N -1.5912 0.9884 -2.6227
C -1.5233 0.0239 -1.9882
C -1.3012 -1.1164 -1.1002
C -0.0056 -0.8490 -0.3452
N 0.2370 -1.7058 0.8215
C 0.4402 -0.6340 1.6685
O 0.8992 -0.5475 2.7774
C -0.0158 0.3704 0.6170
B 0.9481 1.6131 0.3707
O 0.9268 2.3310 -0.7784
O 1.8254 1.9872 1.3303
H -1.2497 -2.0335 -1.6856
H -2.1306 -1.1992 -0.3984
H 0.8353 -0.8308 -1.0402
H 0.7054 -2.5982 0.8563
H -1.0324 0.7185 0.8177
H 0.2524 2.0625 -1.4071
H 1.7800 1.4194 2.1068

18
N#CC[C@@H]1NC(=O)[C@H]1B(O)O conformer 4, 17.1 kJ/mol
N -0.4234 2.0407 -3.5263
C -0.2465 1.1105 -2.8634
C -0.0263 -0.0206 -1.9628
C -0.2173 0.4021 -0.5133
N 0.7917 1.3527 -0.0373
C 1.2160 0.5560 0.9919
O 1.9598 0.7322 1.9234
C 0.2968 -0.5892 0.5682
B -0.6241 -1.1055 1.7600
O -0.1685 -1.0333 3.0279
O -1.8608 -1.6425 1.5762
H 0.9891 -0.3903 -2.1040
H -0.7210 -0.8201 -2.2219
H -1.2372 0.7527 -0.3480
H 0.8610 2.3508 -0.1586
H 0.8604 -1.4226 0.1419
H 0.6838 -0.5847 3.0846
H -2.1336 -1.6888 0.6615

### N[C@@H]1C[C@@H](C2CC2)CO1

1: H10-N1-C2-C3 178°; C3-C4-C5-C6 -158° | 0.0
2: H10-N1-C2-C3 57°; C3-C4-C5-C6 -157° | 0.8
3: H10-N1-C2-C3 180°; C3-C4-C5-C6 88° | 1.8
4: H10-N1-C2-C3 58°; C3-C4-C5-C6 41° | 5.3
5: H10-N1-C2-C3 -73°; C3-C4-C5-C6 -88° | 7.2